Enthalpies of isomers (calculated, gas phase, 298.15 K):

C6H8ClF (±0.4 kcal/mol)

| isomer | enthalpy above the lowest of these (kcal/mol) |
| --- | --- |
| FC/C=C(\Cl)C1CC1 | 0.0 |
| FCCC=C=CCCl | 5.5 |
| FC[C@H]1[C@H]2[C@@H](CCl)[C@@H]12 | 22.4 |
| C#CCC[C@H](Cl)CF | 5.1 |

C7H13F (±0.18 kcal/mol)

| isomer | enthalpy above the lowest of these (kcal/mol) |
| --- | --- |
| C[C@H]1CCCC[C@@H]1F | 0.0 |
| C[C@H]1CCCC[C@H]1F | 1.9 |

C13H14F3N3O2S2 (±0.3 kcal/mol)

| isomer | enthalpy above the lowest of these (kcal/mol) |
| --- | --- |
| NCc1ccc(C[C@H](S)[C@H](OC(F)(F)F)c2cnno2)c(S)c1 | 0.0 |
| NCc1ccc(C[C@H](S)[C@@H](OC(F)(F)F)c2cnno2)c(S)c1 | 1.1 |

C14H15F3N5OP (±0.3 kcal/mol)

| isomer | enthalpy above the lowest of these (kcal/mol) |
| --- | --- |
| CP(C)C[C@](C#N)(c1cc(NC(F)F)c2[nH]nnc2c1)[C@H](F)C=O | 0.0 |
| CP(C)C[C@](C#N)(c1cc(NC(F)F)c2[nH]nnc2c1)[C@@H](F)C=O | 0.9 |

C15H17NOS2 (±0.3 kcal/mol)

| isomer | enthalpy above the lowest of these (kcal/mol) |
| --- | --- |
| C(#C[C@H]1SC[C@@H]2OCCCC[C@@H]2S1)c1ccccn1 | 1.9 |
| C(#C[C@H]1SC[C@@H]2OCCCC[C@H]2S1)c1ccccn1 | 3.8 |
| C(#C[C@H]1SC[C@H]2OCCCC[C@H]2S1)c1ccccn1 | 3.5 |
| C(#C[C@H]1SC[C@H]2OCCCC[C@@H]2S1)c1ccccn1 | 0.0 |

C7H8O3 (±0.2 kcal/mol)

| isomer | enthalpy above the lowest of these (kcal/mol) |
| --- | --- |
| C#CC(=O)/C=C/[C@H](O)CO | 0.0 |
| C#CC(=O)/C=C\[C@H](O)CO | 0.7 |

C8H9ClO3 (±0.5 kcal/mol)

| isomer | enthalpy above the lowest of these (kcal/mol) |
| --- | --- |
| C=C/C=C(\CC(=O)O)C(=O)CCl | 1.8 |
| O=C(CCCl)OCc1ccco1 | 0.0 |
| C=C/C=C(\CCl)C(=O)CC(=O)O | 1.4 |
| CC#CCC(=O)OC(=O)CCCl | 16.6 |

C17H22N2O4S (±0.3 kcal/mol)

| isomer | enthalpy above the lowest of these (kcal/mol) |
| --- | --- |
| CC(=O)c1c(S)cc(C(C)(C)C)cc1C(=O)O[C@]1(N)C[C@H]1C(N)=O | 0.1 |
| CC(=O)c1c(S)cc(C(C)(C)C)cc1C(=O)O[C@]1(N)C[C@@H]1C(N)=O | 0.0 |